# Reaction energies (computed, gas phase, 298.15 K, from a machine-learned potential, ±3 kJ/mol)

reaction: type | ΔH (kJ/mol) | Gibbs energy of reaction (kJ/mol)
COC(=O)N1CCN(C(=O)OC)CC1 + water (O) → methanol (CO) + COC(=O)N1CCN(C(=O)O)CC1: hydrolysis of the C(=O)-O bond | 17.1 | 12.2
COC(=O)N1CCN(C(=O)OC)CC1 + chlorine (ClCl) → COC(=O)N1CCN(C(=O)OC)C(Cl)C1 + hydrogen chloride (Cl): chlorination of a saturated carbon | -135.4 | -130.9
COC(=O)N1CCN(C(N)=O)CC1 + water (O) → COC(=O)N1CCN(C(=O)O)CC1 + ammonia (N): hydrolysis of the C(=O)-N bond | -7.3 | -7.9
COC(=O)N1CCN(C(N)=O)CC1 + chlorine (ClCl) → NC(=O)N1CCN(C(=O)OCCl)CC1 + hydrogen chloride (Cl): chlorination of a saturated carbon | -119.4 | -116.6
COC(=O)N1CCN(C)CC1 + chlorine (ClCl) → COC(=O)N1CCN(C)CC1Cl + hydrogen chloride (Cl): chlorination of a saturated carbon | -133.2 | -130.5
COC(=O)N1CCN(C)CC1 + chlorine (ClCl) → CN1CCN(C(=O)OCCl)CC1 + hydrogen chloride (Cl): chlorination of a saturated carbon | -122.6 | -119.4
COC(=O)N1CCN(CN)CC1 + chlorine (ClCl) → COC(=O)N1CCN(C(N)Cl)CC1 + hydrogen chloride (Cl): chlorination of a saturated carbon | -153.4 | -151.3
COC(=O)N1CCN(CN)CC1 + water (O) → methanol (CO) + NCN1CCN(C(=O)O)CC1: hydrolysis of the C(=O)-O bond | 16.7 | 11.8